Calculated enthalpies of homolysis (isolated molecules, 298.15 K, some bonds left out, ±0.02 eV):

**COC1CCN=N1**

| bond | radicals formed | enthalpy of homolysis (eV) |
| --- | --- | --- |
| C-H | COC1[CH]CN=N1 + hydrogen atom ([H]) | 4.341 |
| C-H | [CH2]OC1CCN=N1 + hydrogen atom ([H]) | 4.239 |
| C-H | COC1C[CH]N=N1 + hydrogen atom ([H]) | 3.761 |
| C-H | CO[C]1CCN=N1 + hydrogen atom ([H]) | 3.311 |
| C-O | methoxy radical (C[O]) + [CH]1CCN=N1 | 3.228 |

**COCC1CCN=N1**

| bond | radicals formed | enthalpy of homolysis (eV) |
| --- | --- | --- |
| C-H | COCC1[CH]CN=N1 + hydrogen atom ([H]) | 4.305 |
| C-H | [CH2]OCC1CCN=N1 + hydrogen atom ([H]) | 4.188 |
| C-H | CO[CH]C1CCN=N1 + hydrogen atom ([H]) | 4.096 |
| C-H | COCC1C[CH]N=N1 + hydrogen atom ([H]) | 3.747 |
| C-O | methoxy radical (C[O]) + [CH2]C1CCN=N1 | 3.745 |
| C-H | COC[C]1CCN=N1 + hydrogen atom ([H]) | 3.677 |
| C-O | methyl radical ([CH3]) + [O]CC1CCN=N1 | 3.653 |
| C-C | [CH2]OC + [CH]1CCN=N1 | 3.193 |

**CP(C)C1CCN=N1**

| bond | radicals formed | enthalpy of homolysis (eV) |
| --- | --- | --- |
| C-H | [CH2]P(C)C1CCN=N1 + hydrogen atom ([H]) | 4.262 |
| C-H | CP(C)C1[CH]CN=N1 + hydrogen atom ([H]) | 4.197 |
| C-H | CP(C)C1C[CH]N=N1 + hydrogen atom ([H]) | 3.676 |
| C-H | CP(C)[C]1CCN=N1 + hydrogen atom ([H]) | 3.593 |
| C-P | methyl radical ([CH3]) + C[P]C1CCN=N1 | 3.244 |
| C-P | C[P]C + [CH]1CCN=N1 | 2.578 |

**CS(=O)(=O)C1CCN=N1**

| bond | radicals formed | enthalpy of homolysis (eV) |
| --- | --- | --- |
| C-H | [CH2]S(=O)(=O)C1CCN=N1 + hydrogen atom ([H]) | 4.540 |
| C-H | CS(=O)(=O)C1[CH]CN=N1 + hydrogen atom ([H]) | 4.276 |
| C-H | CS(=O)(=O)[C]1CCN=N1 + hydrogen atom ([H]) | 3.856 |
| C-H | CS(=O)(=O)C1C[CH]N=N1 + hydrogen atom ([H]) | 3.720 |
| C-S | methyl radical ([CH3]) + O=[S](=O)C1CCN=N1 | 3.190 |
| C-S | C[S](=O)=O + [CH]1CCN=N1 | 2.471 |

**CS(=O)C1CCN=N1**

| bond | radicals formed | enthalpy of homolysis (eV) |
| --- | --- | --- |
| C-H | [CH2]S(=O)C1CCN=N1 + hydrogen atom ([H]) | 4.416 |
| C-H | CS(=O)C1[CH]CN=N1 + hydrogen atom ([H]) | 4.249 |
| C-H | CS(=O)[C]1CCN=N1 + hydrogen atom ([H]) | 3.805 |
| C-H | CS(=O)C1C[CH]N=N1 + hydrogen atom ([H]) | 3.705 |
| C-S | methyl radical ([CH3]) + O=[S]C1CCN=N1 | 2.407 |
| C-S | C[S]=O + [CH]1CCN=N1 | 1.741 |

**ClC1CCN=N1**

| bond | radicals formed | enthalpy of homolysis (eV) |
| --- | --- | --- |
| C-H | ClC1[CH]CN=N1 + hydrogen atom ([H]) | 4.261 |
| C-H | ClC1C[CH]N=N1 + hydrogen atom ([H]) | 3.759 |
| C-H | Cl[C]1CCN=N1 + hydrogen atom ([H]) | 3.642 |
| C-Cl | chlorine atom ([Cl]) + [CH]1CCN=N1 | 3.002 |

**ClCC1CCN=N1**

| bond | radicals formed | enthalpy of homolysis (eV) |
| --- | --- | --- |
| C-H | ClCC1[CH]CN=N1 + hydrogen atom ([H]) | 4.293 |
| C-H | Cl[CH]C1CCN=N1 + hydrogen atom ([H]) | 4.227 |
| C-H | ClCC1C[CH]N=N1 + hydrogen atom ([H]) | 3.733 |
| C-Cl | chlorine atom ([Cl]) + [CH2]C1CCN=N1 | 3.671 |
| C-H | ClC[C]1CCN=N1 + hydrogen atom ([H]) | 3.657 |
| C-C | [CH2]Cl + [CH]1CCN=N1 | 3.249 |

**FC(F)C1CCN=N1**

| bond | radicals formed | enthalpy of homolysis (eV) |
| --- | --- | --- |
| C-F | fluorine atom ([F]) + F[CH]C1CCN=N1 | 5.201 |
| C-H | F[C](F)C1CCN=N1 + hydrogen atom ([H]) | 4.425 |
| C-H | FC(F)C1[CH]CN=N1 + hydrogen atom ([H]) | 4.307 |
| C-H | FC(F)[C]1CCN=N1 + hydrogen atom ([H]) | 3.753 |
| C-H | FC(F)C1C[CH]N=N1 + hydrogen atom ([H]) | 3.725 |
| C-C | F[CH]F + [CH]1CCN=N1 | 3.490 |